# Computed dissociation curves (gas phase, molecules kept rigid in the shapes that they have in contact, zero with the same shapes far apart, from a machine-learned potential, ±0.4 kJ/mol)

## formate (O=C[O-]) and hydrogen cyanide (C#N), O···H

distance (Å)  interaction energy (kJ/mol)
1.27          -66
1.47          -98
1.67          -105
1.87          -101
2.07          -93
2.37          -79
2.67          -67
3.17          -51
3.67          -40
4.67          -26
5.67          -18
7.67          -11

## ethylene (C=C) and methyl formate (COC=O), C···C

distance (Å)  interaction energy (kJ/mol)
3.17          -3
3.37          -8
3.57          -9
3.77          -8
3.97          -7
4.27          -6
4.57          -4
5.07          -2
5.57          -1
6.57          -1
7.57          0
9.57          0